Geometry, calculated (gas phase, Å, at the energy minimum)

Cc1cc(CN)n[nH]1, C5H9N3

17
Cc1cc(CN)n[nH]1
C -2.258 -1.774 0.618
C -1.104 -0.918 0.227
C -0.420 0.066 0.903
C 0.586 0.506 0.011
C 1.630 1.564 0.239
N 2.438 1.914 -0.919
N 0.530 -0.157 -1.137
N -0.501 -1.016 -0.980
H -3.048 -1.742 -0.131
H -2.672 -1.424 1.559
H -1.956 -2.813 0.747
H -0.621 0.419 1.900
H 2.298 1.234 1.036
H 1.142 2.467 0.608
H 1.827 2.225 -1.663
H 2.873 1.073 -1.278
H -0.745 -1.624 -1.738

Rotational constants (GHz): 6.756, 1.203, 1.041

C=CO[C@H](S)/C=C/CC(=O)O, C7H10O3S

21
C=CO[C@H](S)/C=C/CC(=O)O
C 1.521 2.100 -2.825
C 1.697 2.341 -1.525
O 0.966 1.886 -0.477
C -0.144 1.062 -0.768
S -1.604 2.025 -1.309
C -0.523 0.366 0.495
C -0.712 -0.948 0.568
C -1.127 -1.648 1.820
C -0.264 -2.845 2.122
O 0.526 -3.351 1.372
O -0.501 -3.317 3.362
H 0.731 1.485 -3.225
H 2.220 2.539 -3.519
H 2.503 2.963 -1.166
H 0.120 0.342 -1.542
H -0.996 2.651 -2.323
H -0.648 1.005 1.362
H -0.565 -1.567 -0.309
H -2.151 -2.022 1.736
H -1.115 -0.977 2.679
H 0.068 -4.089 3.472

Rotational constants (GHz): 1.937, 0.355, 0.321